## Reaction enthalpies from bond strengths (calculated, gas phase, 298.15 K, bond dissociation enthalpies in kcal/mol, ±0.5 kcal/mol)

CC#CCC[N+](C)(C)[O-] + ammonia (N) -> C[N+](C)([O-])CCN + propyne (C#CC): ΔH 10.9 kcal/mol
  broken: C-C in CC#CCC[N+](C)(C)[O-] 124.1, N-H in ammonia (N) 107.2
  formed: C-N in C[N+](C)([O-])CCN 87.0, C-H in propyne (C#CC) 133.4